One bond to hydrogen stretched or pressed: calculated positions (nm) and forces (kJ/mol/nm, ±9); atoms in the order of the SMILES, hydrogens last

| molecule | bond | relaxed length (nm) | length (nm) | force on H, away from its neighbour (kJ/mol/nm) | energy above the relaxed shape (kJ/mol) |
| --- | --- | --- | --- | --- | --- |
| COC(=O)C[SiH2]c1ccc(N)cc1 | C9–H22 | 0.1082 | 0.1407 | -4533 | 99.5 |

COC(=O)C[SiH2]c1ccc(N)cc1

{"atoms": ["C", "O", "C", "O", "C", "Si", "C", "C", "C", "C", "N", "C", "C", "H", "H", "H", "H", "H", "H", "H", "H", "H", "H", "H", "H", "H"],
 "positions": [[-0.1531, -0.2585, -0.0285], [-0.1154, -0.1999, 0.0965], [-0.1945, -0.0988, 0.1365], [-0.2929, -0.0639, 0.0758], [-0.1409, -0.0322, 0.2589], [-0.06, 0.1312, 0.2076], [0.0356, 0.1093, 0.0505], [0.1741, 0.0896, 0.0503], [0.2447, 0.068, -0.0672], [0.1779, 0.0653, -0.19], [0.2471, 0.0382, -0.3077], [0.0396, 0.0846, -0.1917], [-0.0297, 0.1063, -0.0736], [-0.0811, -0.3376, -0.0463], [-0.254, -0.2986, -0.0227], [-0.1485, -0.1839, -0.1075], [-0.2235, -0.0101, 0.3264], [-0.0682, -0.096, 0.3085], [-0.1666, 0.2313, 0.1892], [0.0309, 0.1736, 0.3161], [0.2289, 0.0915, 0.1438], [0.384, 0.0485, -0.0636], [0.2031, 0.073, -0.3912], [0.345, 0.061, -0.305], [-0.0133, 0.0827, -0.2861], [-0.137, 0.121, -0.0783]],
 "forces": [[0.0, -12.0, 16.0], [-3.0, 14.0, 2.0], [7.0, -23.0, -14.0], [6.0, 2.0, 10.0], [-15.0, 9.0, -17.0], [6.0, -10.0, 30.0], [-28.0, -3.0, -116.0], [422.0, -49.0, 123.0], [3754.0, -520.0, 150.0], [463.0, -78.0, -111.0], [-51.0, 23.0, -41.0], [-38.0, 13.0, 101.0], [-42.0, 10.0, -1.0], [-11.0, 14.0, 2.0], [3.0, -3.0, -8.0], [4.0, 0.0, -5.0], [6.0, -1.0, 4.0], [4.0, -4.0, 2.0], [-4.0, 3.0, -8.0], [5.0, 3.0, 3.0], [-29.0, 5.0, -18.0], [-4487.0, 626.0, -154.0], [-6.0, -10.0, 10.0], [1.0, -9.0, 47.0], [19.0, -3.0, -7.0], [13.0, -1.0, -1.0]]}